# Vibrations, computed (gas phase, harmonic)

## CC(=O)CC[C@@H](CC#N)CC=O, C9H13NO2

Harmonic vibrations (cm^-1): 47, 72, 83, 99, 118, 130, 137, 162, 183, 236, 263, 282, 352, 374, 400, 465, 468, 552, 603, 689, 712, 763, 825, 839, 908, 929, 963, 977, 993, 1033, 1068, 1099, 1118, 1146, 1192, 1217, 1226, 1264, 1306, 1309, 1346, 1368, 1388, 1406, 1413, 1418, 1426, 1451, 1453, 1476, 1477, 1487, 1489, 1766, 1777, 2296, 2951, 3014, 3024, 3035, 3043, 3047, 3056, 3075, 3079, 3091, 3104, 3116, 3163
Zero-point energy: 543.4 kJ/mol
Entropy at 298.15 K (vibrations below 60 cm^-1 counted as 60): 481.0 J/(mol K)
Rotational constants (GHz): 1.849, 0.530, 0.470

## Cc1sc(NC(F)F)nc1N, C5H7F2N3S

Harmonic vibrations (cm^-1): 34, 45, 87, 120, 132, 208, 242, 256, 290, 307, 343, 424, 514, 534, 558, 584, 609, 640, 664, 700, 734, 848, 940, 1061, 1066, 1093, 1132, 1160, 1184, 1238, 1268, 1380, 1403, 1409, 1430, 1495, 1504, 1542, 1580, 1643, 1663, 3031, 3095, 3116, 3182, 3565, 3607, 3667
Zero-point energy: 342.9 kJ/mol
Entropy at 298.15 K (vibrations below 60 cm^-1 counted as 60): 444.7 J/(mol K)
Rotational constants (GHz): 2.076, 0.514, 0.443

## O=C(O)CC(=O)c1cccc(C(=O)O)c1, C10H8O5

Harmonic vibrations (cm^-1): 16, 49, 61, 76, 85, 141, 179, 202, 258, 330, 373, 407, 410, 425, 463, 507, 537, 602, 631, 638, 655, 689, 699, 769, 793, 838, 852, 882, 895, 937, 969, 984, 1017, 1020, 1027, 1113, 1130, 1186, 1198, 1230, 1248, 1280, 1315, 1350, 1379, 1398, 1426, 1466, 1473, 1521, 1631, 1656, 1721, 1804, 1838, 3063, 3104, 3201, 3214, 3215, 3224, 3478, 3776
Zero-point energy: 442.9 kJ/mol
Entropy at 298.15 K (vibrations below 60 cm^-1 counted as 60): 485.3 J/(mol K)
Rotational constants (GHz): 1.155, 0.300, 0.239

## Cc1cc(C(F)(F)F)cc(C(=O)c2ccc3ccccc3c2)c1O, C19H13F3O2

Harmonic vibrations (cm^-1): 7, 27, 37, 38, 89, 113, 119, 139, 147, 184, 190, 213, 216, 262, 270, 302, 320, 370, 394, 398, 414, 418, 462, 472, 486, 502, 521, 528, 542, 571, 601, 618, 642, 651, 664, 700, 735, 762, 780, 782, 787, 800, 805, 839, 855, 880, 892, 922, 927, 933, 949, 963, 975, 989, 1001, 1009, 1038, 1057, 1069, 1125, 1148, 1161, 1171, 1175, 1191, 1208, 1223, 1258, 1261, 1287, 1292, 1330, 1343, 1380, 1392, 1407, 1422, 1424, 1434, 1470, 1474, 1482, 1485, 1505, 1520, 1546, 1618, 1642, 1656, 1659, 1676, 1680, 3048, 3115, 3138, 3177, 3179, 3180, 3182, 3183, 3196, 3209, 3209, 3226, 3387
Zero-point energy: 722.9 kJ/mol
Entropy at 298.15 K (vibrations below 60 cm^-1 counted as 60): 597.7 J/(mol K)
Rotational constants (GHz): 0.349, 0.147, 0.112